## Electron affinities of radicals, calculated (gas phase, 298.15 K, ±2 kJ/mol)

radical	anion	electron affinity (kJ/mol)
[O]C(=O)CC(Br)CO	O=C([O-])CC(Br)CO	406
[CH2]C(=O)c1cccc2cc[nH]c12	[CH2-]C(=O)c1cccc2cc[nH]c12	220
CC(=O)c1cccc2c1[N]C=C2	CC(=O)c1cccc2cc[n-]c12	276
[O]C(=O)C1CSCC(C#Cc2ncn[nH]2)C1	O=C([O-])C1CSCC(C#Cc2ncn[nH]2)C1	381
O=C(O)[C]1CSCC(C#Cc2ncn[nH]2)C1	O=C(O)[C-]1CSCC(C#Cc2ncn[nH]2)C1	216
O=C(O)C1CSCC(C#CC2=NC=N[N]2)C1	O=C(O)C1CSCC(C#Cc2ncn[n-]2)C1	344
[CH2]C(=O)NC1CCC(C(F)(F)F)C(C(C)=O)C1	[CH2-]C(=O)NC1CCC(C(F)(F)F)C(C(C)=O)C1	188
CC(=O)[N]C1CCC(C(F)(F)F)C(C(C)=O)C1	CC(=O)[N-]C1CCC(C(F)(F)F)C(C(C)=O)C1	301
CC(=O)NC1CCC(C(F)(F)F)[C](C(C)=O)C1	CC(=O)NC1CCC(C(F)(F)F)[C-](C(C)=O)C1	228
[CH2]C(=O)C1CC(NC(C)=O)CCC1C(F)(F)F	[CH2-]C(=O)C1CC(NC(C)=O)CCC1C(F)(F)F	233
N#CC([NH])(O)CC=O	N#CC([NH-])(O)CC=O	247
N#CC(N)([O])CC=O	N#CC(N)([O-])CC=O	337
N#CC(N)(O)[CH]C=O	N#CC(N)(O)[CH-]C=O	298
C=C[N]C(C=C)[Si](C)(C)C	C=C[N-]C(C=C)[Si](C)(C)C	135
CO[CH]C(=O)NCOC(C)=O	CO[CH-]C(=O)NCOC(C)=O	135
COCC(=O)[N]COC(C)=O	COCC(=O)[N-]COC(C)=O	311
[CH2]C(=O)OCNC(=O)COC	[CH2-]C(=O)OCNC(=O)COC	217
COC(=O)C1=C[N]C(Cl)=N1	COC(=O)c1c[n-]c(Cl)n1	334
[CH2]C(=O)COc1cccc(C(C)(C)C)c1	[CH2-]C(=O)COc1cccc(C(C)(C)C)c1	216
CC(=O)[CH]Oc1cccc(C(C)(C)C)c1	CC(=O)[CH-]Oc1cccc(C(C)(C)C)c1	178
[O]B(O)c1cncnc1NC(=O)c1ccon1	O=C(Nc1ncncc1B([O-])O)c1ccon1	421
C=C[N]C(S)C=C	C=C[N-]C(S)C=C	180
C=CNC([S])C=C	C=CNC([S-])C=C	245
[O]C(C=CC=O)c1ccco1	O=CC=CC([O-])c1ccco1	280